## Effects of one substituent, computed (isolated molecules, 298.15 K, ±2 kJ/mol)

### Bond dissociation enthalpy

substituent	molecule	product	bond dissociation enthalpy (kJ/mol)
acetyl	CC(=O)CC(=O)CN	[CH2]C(C)=O + NC[C]=O	323
nitrosooxy	NCC(=O)CON=O	NC[C]=O + [CH2]ON=O	330
cyano	N#CCC(=O)CN	[CH2]C#N + NC[C]=O	310
hydroxy	NCC(=O)CO	NC[C]=O + [CH2]O	341
methylsulfonyl	CS(=O)(=O)CC(=O)CN	[CH2]S(C)(=O)=O + NC[C]=O	360
sulfooxy	NCC(=O)COS(=O)(=O)O	NC[C]=O + [CH2]OS(=O)(=O)O	367
ethyl	CCCC(=O)CN	[CH2]CC + NC[C]=O	350
H	CC(=O)CN	[CH3] + NC[C]=O	352

### Deprotonation enthalpy

substituent	molecule	product	deprotonation enthalpy (kJ/mol)
cyano	N#CCOC(=O)C(O)C#N	N#C[CH-]OC(=O)C(O)C#N	1463
methoxycarbonyl	COC(=O)COC(=O)C(O)C#N	COC(=O)[CH-]OC(=O)C(O)C#N	1481
formyl	N#CC(O)C(=O)OCC=O	N#CC(O)C(=O)O[CH-]C=O	1443
carboxy	N#CC(O)C(=O)OCC(=O)O	N#CC(O)C(=O)O[CH-]C(=O)O	1467
acetyl	CC(=O)COC(=O)C(O)C#N	CC(=O)[CH-]OC(=O)C(O)C#N	1429
carbamoyl	N#CC(O)C(=O)OCC(N)=O	N#CC(O)C(=O)O[CH-]C(N)=O	1481
nitro	N#CC(O)C(=O)OC[N+](=O)[O-]	N#CC(O)C(=O)O[CH-][N+](=O)[O-]	1422
methylsulfonyl	CS(=O)(=O)COC(=O)C(O)C#N	CS(=O)(=O)[CH-]OC(=O)C(O)C#N	1463